**Conformers, calculated (isolated molecules, atoms numbered as in the SMILES, hydrogens last, machine-learned potential, ±0.1 kcal/mol)**

**S[C@@H]1CCC[C@@H](/N=C\C2CNNC2)C1**

conformer,shape,ΔE (kcal/mol)
1,H15-S1-C2-C3 57°; C5-C6-N7-C8 -150°; N7-C8-C9-C10 118°; S1 on C2 axial; N7 on C6 equatorial,0.00
2,H15-S1-C2-C3 -61°; C5-C6-N7-C8 -93°; N7-C8-C9-C10 122°; S1 on C2 axial; N7 on C6 equatorial,0.17
3,H15-S1-C2-C3 57°; C5-C6-N7-C8 -151°; N7-C8-C9-C10 -131°; S1 on C2 axial; N7 on C6 equatorial,3.18
4,H15-S1-C2-C3 -58°; C5-C6-N7-C8 -88°; N7-C8-C9-C10 -135°; S1 on C2 axial; N7 on C6 equatorial,3.41
5,H15-S1-C2-C3 58°; C5-C6-N7-C8 -154°; N7-C8-C9-C10 -121°; S1 on C2 axial; N7 on C6 equatorial,4.27

**CO/C(CBr)=N/CC(=O)O**

conformer,shape,ΔE (kcal/mol)
1,C1-O2-C3-C4 -177°; O2-C3-C4-Br5 95°; C3-N6-C7-C8 178°; N6-C7-C8-O9 179°; C7-C8-O10-H18 0°; hydrogen bond O10-H···N6 1.91 Å,0.00
2,C1-O2-C3-C4 -178°; O2-C3-C4-Br5 95°; C3-N6-C7-C8 -80°; N6-C7-C8-O9 27°; C7-C8-O10-H18 -177°,0.17
3,C1-O2-C3-C4 179°; O2-C3-C4-Br5 -98°; C3-N6-C7-C8 96°; N6-C7-C8-O9 137°; C7-C8-O10-H18 -178°,1.71
4,C1-O2-C3-C4 -177°; O2-C3-C4-Br5 103°; C3-N6-C7-C8 108°; N6-C7-C8-O9 -6°; C7-C8-O10-H18 179°,2.00